## Reaction enthalpies from bond strengths (computed, gas phase, 298.15 K, bond dissociation enthalpies in kJ/mol, machine-learned potential, ±2 kJ/mol)

CC(C)COC=CCC(=O)O + S -> O=C(O)S + CC=COCC(C)C; broken C-C in CC(C)COC=CCC(=O)O 323.0, S-H in S 380.5; formed C-S in O=C(O)S 326.6, C-H in CC=COCC(C)C 360.4; ΔH 703.5 - 687.0 = 16.5 kJ/mol